Enthalpies of isomers, computed (gas phase, 298.15 K, machine-learned potential, ±1 kJ/mol)

C9H13NO4:

isomer: enthalpy above the lowest of these (kJ/mol)
CC(=O)C[C@H]1C(=O)OC[C@@H]1NC(C)=O: 0
CC(=O)C[C@H]1C(=O)OC[C@H]1NC(C)=O: 6

C13H18FP:

CP(C)[C@H]1CC[C@@H]1[C@H](F)c1ccccc1: 0
CP(C)[C@H]1CC[C@@H]1[C@@H](F)c1ccccc1: 1
CP(C)[C@H]1CC[C@H]1[C@@H](F)c1ccccc1: 6
CP(C)[C@H]1CC[C@H]1[C@H](F)c1ccccc1: 7